**Reaction enthalpies from bond strengths (computed, isolated molecules, 298.15 K, bond dissociation enthalpies in kJ/mol, from a machine-learned potential, ±2 kJ/mol)**

CN(C)C1COC(S(C)(=O)=O)C1 + C -> CN(C)C + CS(=O)(=O)C1CCCO1: ΔH 22.1 kJ/mol
  broken: N-C in CN(C)C1COC(S(C)(=O)=O)C1 327.6, C-H in C 438.0
  formed: N-C in CN(C)C 329.9, C-H in CS(=O)(=O)C1CCCO1 413.6

CC(=O)CCC(N)C#N + O -> CO + N#CC(N)CCC=O: ΔH 94.1 kJ/mol
  broken: C-C in CC(=O)CCC(N)C#N 358.2, O-H in O 496.4
  formed: C-O in CO 384.1, C-H in N#CC(N)CCC=O 376.4

N#Cc1ccnc([N+](=O)[O-])n1 + Cl -> N#Cc1cc(Cl)nc([N+](=O)[O-])n1 + [H][H]: ΔH 65.8 kJ/mol
  broken: C-H in N#Cc1ccnc([N+](=O)[O-])n1 456.7, Cl-H in Cl 431.1
  formed: C-Cl in N#Cc1cc(Cl)nc([N+](=O)[O-])n1 386.6, H-H in [H][H] 435.4